Enthalpies of homolysis, computed (isolated molecules, 298.15 K, ±0.6 kcal/mol)

**COc1cc2cccc(C(=O)O)c2[nH]1**

bond: radicals formed, enthalpy of homolysis (kcal/mol)
C-O: methyl radical ([CH3]) + [O]c1cc2cccc(C(=O)O)c2[nH]1, 50.4
N-H: COC1=Cc2cccc(C(=O)O)c2[N]1 + hydrogen atom ([H]), 91.8
C-H: [CH2]Oc1cc2cccc(C(=O)O)c2[nH]1 + hydrogen atom ([H]), 99.1
C-O: methoxy radical (C[O]) + O=C(O)c1cccc2c[c][nH]c12, 109.3
C-O: COc1cc2cccc([C]=O)c2[nH]1 + hydroxyl radical ([OH]), 110.2
O-H: COc1cc2cccc(C([O])=O)c2[nH]1 + hydrogen atom ([H]), 111.1
C-C: COc1cc2ccc[c]c2[nH]1 + O=[C]O, 112.6
C-H: COc1cc2[c]ccc(C(=O)O)c2[nH]1 + hydrogen atom ([H]), 112.9
C-H: COc1cc2c[c]cc(C(=O)O)c2[nH]1 + hydrogen atom ([H]), 113.3
C-H: COc1cc2cc[c]c(C(=O)O)c2[nH]1 + hydrogen atom ([H]), 114.3
C-H: COc1[c]c2cccc(C(=O)O)c2[nH]1 + hydrogen atom ([H]), 120.8

**COc1cc2cccc(C(C)(C)C)c2[nH]1**

C-O: methyl radical ([CH3]) + CC(C)(C)c1cccc2cc([O])[nH]c12, 48.1
C-C: COc1cc2cccc([C](C)C)c2[nH]1 + methyl radical ([CH3]), 75.8
N-H: COC1=Cc2cccc(C(C)(C)C)c2[N]1 + hydrogen atom ([H]), 82.0
C-C: COc1cc2ccc[c]c2[nH]1 + tert-butyl radical (C[C](C)C), 98.3
C-H: [CH2]Oc1cc2cccc(C(C)(C)C)c2[nH]1 + hydrogen atom ([H]), 98.9
C-H: [CH2]C(C)(C)c1cccc2cc(OC)[nH]c12 + hydrogen atom ([H]), 100.1
C-O: methoxy radical (C[O]) + CC(C)(C)c1cccc2c[c][nH]c12, 108.8
C-H: COc1cc2cc[c]c(C(C)(C)C)c2[nH]1 + hydrogen atom ([H]), 111.3
C-H: COc1cc2c[c]cc(C(C)(C)C)c2[nH]1 + hydrogen atom ([H]), 112.7
C-H: COc1cc2[c]ccc(C(C)(C)C)c2[nH]1 + hydrogen atom ([H]), 113.3
C-H: COc1[c]c2cccc(C(C)(C)C)c2[nH]1 + hydrogen atom ([H]), 120.6

**COc1cc2cccc(C(C)=O)c2[nH]1**

C-O: methyl radical ([CH3]) + CC(=O)c1cccc2cc([O])[nH]c12, 50.5
C-C: COc1cc2cccc([C]=O)c2[nH]1 + methyl radical ([CH3]), 86.4
N-H: COC1=Cc2cccc(C(C)=O)c2[N]1 + hydrogen atom ([H]), 89.3
C-H: [CH2]C(=O)c1cccc2cc(OC)[nH]c12 + hydrogen atom ([H]), 96.6
C-H: [CH2]Oc1cc2cccc(C(C)=O)c2[nH]1 + hydrogen atom ([H]), 99.0
C-C: COc1cc2ccc[c]c2[nH]1 + acetyl radical (C[C]=O), 104.5
C-O: methoxy radical (C[O]) + CC(=O)c1cccc2c[c][nH]c12, 109.1
C-H: COc1cc2cc[c]c(C(C)=O)c2[nH]1 + hydrogen atom ([H]), 112.5
C-H: COc1cc2[c]ccc(C(C)=O)c2[nH]1 + hydrogen atom ([H]), 112.9
C-H: COc1cc2c[c]cc(C(C)=O)c2[nH]1 + hydrogen atom ([H]), 113.1
C-H: COc1[c]c2cccc(C(C)=O)c2[nH]1 + hydrogen atom ([H]), 120.7